Electron affinities of radicals, calculated (gas phase, 298.15 K, from a machine-learned potential, ±0.5 kcal/mol)

radical: anion, electron affinity (kcal/mol)
[CH2]C(=O)NCCC(Cl)S(C)=O: [CH2-]C(=O)NCCC(Cl)S(C)=O, 48.6
CC(=O)NCC[C](Cl)S(C)=O: CC(=O)NCC[C-](Cl)S(C)=O, 55.0
[CH2]S(=O)C(Cl)CCNC(C)=O: [CH2-]S(=O)C(Cl)CCNC(C)=O, 57.5
CC(=O)[N]CCC(Cl)S(C)=O: CC(=O)[N-]CCC(Cl)S(C)=O, 73.6